Calculated conformers of c1ccc(OCc2cnc3ccccc3n2)cc1 (isolated molecules, atoms numbered as in the SMILES, hydrogens last, ±0.1 kcal/mol):

{"conformer": "1", "shape": "C3-C4-O5-C6 -2°; C4-O5-C6-C7 -71°; O5-C6-C7-C8 -34°", "relative_energy_kcal_per_mol": 0.00}
{"conformer": "2", "shape": "C3-C4-O5-C6 -1°; C4-O5-C6-C7 -71°; O5-C6-C7-C8 -30°", "relative_energy_kcal_per_mol": 0.01}
{"conformer": "3", "shape": "C3-C4-O5-C6 -1°; C4-O5-C6-C7 -72°; O5-C6-C7-C8 -37°", "relative_energy_kcal_per_mol": 0.02}
{"conformer": "4", "shape": "C3-C4-O5-C6 1°; C4-O5-C6-C7 -72°; O5-C6-C7-C8 -42°", "relative_energy_kcal_per_mol": 0.06}
{"conformer": "5", "shape": "C3-C4-O5-C6 180°; C4-O5-C6-C7 -180°; O5-C6-C7-C8 0°", "relative_energy_kcal_per_mol": 0.66}